## Electron affinities of radicals, calculated (gas phase, 298.15 K, from a machine-learned potential, ±0.02 eV)

radical: anion | electron affinity (eV)
- [CH2]C(=O)NCS(=O)(=O)NCOC(C)=O: [CH2-]C(=O)NCS(=O)(=O)NCOC(C)=O | 2.441
- CC(=O)[N]CS(=O)(=O)NCOC(C)=O: CC(=O)[N-]CS(=O)(=O)NCOC(C)=O | 3.605
- CC(=O)N[CH]S(=O)(=O)NCOC(C)=O: CC(=O)N[CH-]S(=O)(=O)NCOC(C)=O | 2.127
- CC(=O)NCS(=O)(=O)[N]COC(C)=O: CC(=O)NCS(=O)(=O)[N-]COC(C)=O | 3.850
- [CH2]C(=O)OCNS(=O)(=O)CNC(C)=O: [CH2-]C(=O)OCNS(=O)(=O)CNC(C)=O | 2.806
- C=C[CH]C(=O)NCC1CC1: C=C[CH-]C(=O)NCC1CC1 | 1.619
- C=CCC(=O)[N]CC1CC1: C=CCC(=O)[N-]CC1CC1 | 2.856
- [O]OCCC1CCC1: [O-]OCCC1CCC1 | 1.356
- CC(C)(C)[CH]C(=O)OCCN: CC(C)(C)[CH-]C(=O)OCCN | 1.845
- CC(C)(C)CC(=O)OCC[NH]: CC(C)(C)CC(=O)OCC[NH-] | 1.131
- C[CH]C(=O)N(C)CC=O: C[CH-]C(=O)N(C)CC=O | 1.671
- CCC(=O)N(C)[CH]C=O: CCC(=O)N(C)[CH-]C=O | 2.059
- C=CC1CCCC[C]1C#N: C=CC1CCCC[C-]1C#N | 1.408
- [CH2]S(=O)COS(C)(=O)=O: [CH2-]S(=O)COS(C)(=O)=O | 2.510
- CS(=O)[CH]OS(C)(=O)=O: CS(=O)[CH-]OS(C)(=O)=O | 2.415
- [CH2]S(=O)(=O)OCS(C)=O: [CH2-]S(=O)(=O)OCS(C)=O | 2.878